Reaction thermochemistry (calculated, isolated molecules, 298.15 K, ±0.5 to 1.1 kcal/mol)

reaction	type	ΔH (kcal/mol)	ΔG (kcal/mol)
CN(C)C(CO)CO + chlorine, ClCl ⇌ CN(CCl)C(CO)CO + hydrogen chloride, Cl	chlorination of a saturated carbon	-34.5	-34.0
SCSCCl + chlorine, ClCl ⇌ SC(Cl)SCCl + hydrogen chloride, Cl	chlorination of a saturated carbon	-25.6	-25.1
CC(=O)CCC(O)Br + methanol, CO ⇌ COC(C)(O)CCC(O)Br	addition of methanol to the carbonyl group	-7.0	6.7
COC(=O)c1cccc(S(=O)(=O)NCC(=O)O)c1 ⇌ CNS(=O)(=O)c1cccc(C(=O)OC)c1 + carbon dioxide, O=C=O	loss of carbon dioxide	-6.2	-17.7
FC(F)C1c2cn[nH]c2CCC1Cc1cnsn1 + nitric acid, O[N+](=O)[O-] ⇌ O=[N+]([O-])c1n[nH]c2c1C(C(F)F)C(Cc1cnsn1)CC2 + water, O	nitration of the aromatic ring with nitric acid	-29.0	-27.4
NCc1ccnc(C2CC2)n1 + chlorine, ClCl ⇌ NCc1ccnc(C2(Cl)CC2)n1 + hydrogen chloride, Cl	chlorination of a saturated carbon	-26.2	-25.2
acetoxycyclopentane, CC(=O)OC1CCCC1 + water, O ⇌ acetic acid, CC(=O)O + hydroxycyclopentane, OC1CCCC1	hydrolysis of the C(=O)-O bond	4.3	2.9
CC(=O)OCC(=O)NCO + chlorine, ClCl ⇌ O=C(COC(=O)CCl)NCO + hydrogen chloride, Cl	chlorination of a saturated carbon	-23.5	-22.8
CS(=O)(=O)NC(B(O)O)C(=O)O ⇌ CS(=O)(=O)NCB(O)O + carbon dioxide, O=C=O	loss of carbon dioxide	-3.9	-15.7
O=C(O)CC(=O)OCl + methanol, CO ⇌ COC(=O)CC(=O)OCl + water, O	esterification with methanol	-5.4	-4.2
COC(=O)c1cc(S)[nH]n1 + chlorine, ClCl ⇌ O=C(OCCl)c1cc(S)[nH]n1 + hydrogen chloride, Cl	chlorination of a saturated carbon	-28.8	-27.9
O=Cc1ccc(Br)o1 + hydroxylamine, NO ⇌ ON=Cc1ccc(Br)o1 + water, O	oxime formation	-13.9	-12.3